## Geometry, computed (isolated molecules, Å, at the energy minimum)

### Fc1ccc(-c2ccc(F)o2)cc1, C10H6F2O

Rotational constants (GHz): 2.795, 0.371, 0.327

19
Fc1ccc(-c2ccc(F)o2)cc1 C10H6F2O
H 1.022 -1.877 1.799
C -0.293 0.769 3.124
C 0.056 -0.041 1.143
F -0.207 0.123 -4.411
C -0.017 0.009 -0.308
O -0.473 1.033 1.825
C 0.322 -0.409 3.350
F -0.742 1.695 3.935
C 0.550 -0.941 2.036
H -1.124 1.973 -2.863
H 0.847 -1.805 -3.061
H -1.014 1.908 -0.378
C 0.447 -1.004 -2.458
C -0.606 1.095 -0.960
C -0.145 0.088 -3.070
C -0.672 1.139 -2.346
H 0.968 -1.884 -0.586
H 0.573 -0.833 4.303
C 0.507 -1.037 -1.074

### C[C@H]([C@@H]1CO[C@](O)(Br)C1)N(C)C, C8H16BrNO2

Rotational constants (GHz): 1.178, 0.397, 0.360

28
C[C@H]([C@@H]1CO[C@](O)(Br)C1)N(C)C C8H16BrNO2
H 0.393 1.383 3.068
C -0.763 -0.927 1.714
C -1.256 -1.068 -1.362
H -2.156 -0.911 -0.777
H -1.207 -2.116 -1.654
H 1.655 2.351 2.297
H 1.837 -0.614 2.538
O 0.014 0.094 -2.927
H 2.279 -0.893 0.844
C -0.205 0.064 0.693
C -1.272 -0.257 -2.644
H 0.452 1.408 -1.390
C 0.034 -0.601 -0.660
N 1.015 0.760 1.118
H 0.693 -1.459 -0.528
O -1.873 -0.891 -3.679
C 0.655 0.375 -1.672
C 0.743 1.786 2.107
H -1.735 -1.302 1.397
H 1.721 0.246 -1.825
C 2.070 -0.122 1.584
H 2.979 0.462 1.723
H -0.099 -1.784 1.833
H -0.893 -0.460 2.689
H -1.806 -0.330 -4.458
Br -2.316 1.484 -2.280
H -0.011 2.472 1.724
H -0.948 0.850 0.528